Conformers, calculated (isolated molecules, atoms numbered as in the SMILES, hydrogens last, from a machine-learned potential, ±0.1 kcal/mol)

C[Si](C)(C)[C@H]1CC[C@@H](O)c2ccc([C@@H](O)c3ncccn3)cc21

conformer: shape | energy above the lowest (kcal/mol)
1: C1-Si2-C5-C6 30°; C7-C8-O9-H39 71°; C12-C13-C14-O15 -24°; C13-C14-O15-H43 109°; C13-C14-C16-N17 -109°; hydrogen bond O15-H···N17 1.99 Å | 0.00
2: C1-Si2-C5-C6 164°; C7-C8-O9-H39 164°; C12-C13-C14-O15 -28°; C13-C14-O15-H43 113°; C13-C14-C16-N17 -112°; hydrogen bond O15-H···N17 1.98 Å | 0.07
3: C1-Si2-C5-C6 -87°; C7-C8-O9-H39 72°; C12-C13-C14-O15 152°; C13-C14-O15-H43 109°; C13-C14-C16-N17 -107°; hydrogen bond O15-H···N17 1.99 Å | 0.84
4: C1-Si2-C5-C6 153°; C7-C8-O9-H39 70°; C12-C13-C14-O15 165°; C13-C14-O15-H43 103°; C13-C14-C16-N17 -103°; hydrogen bond O15-H···N17 2.01 Å | 0.86
5: C1-Si2-C5-C6 151°; C7-C8-O9-H39 175°; C12-C13-C14-O15 -25°; C13-C14-O15-H43 110°; C13-C14-C16-N17 -110°; hydrogen bond O15-H···N17 1.99 Å | 1.10

C=CC/N=C(/Cc1ccc(C#N)cc1)OC

1: C1-C2-C3-N4 -1°; C2-C3-N4-C5 -176°; N4-C5-C6-C7 -101°; C5-C6-C7-C8 -137°; N4-C5-O15-C16 -176° | 0.00
2: C1-C2-C3-N4 -116°; C2-C3-N4-C5 -80°; N4-C5-C6-C7 -104°; C5-C6-C7-C8 40°; N4-C5-O15-C16 -169° | 0.09
3: C1-C2-C3-N4 117°; C2-C3-N4-C5 -92°; N4-C5-C6-C7 -106°; C5-C6-C7-C8 34°; N4-C5-O15-C16 -170° | 0.19
4: C1-C2-C3-N4 -130°; C2-C3-N4-C5 173°; N4-C5-C6-C7 -104°; C5-C6-C7-C8 43°; N4-C5-O15-C16 -174° | 0.47
5: C1-C2-C3-N4 -124°; C2-C3-N4-C5 91°; N4-C5-C6-C7 -103°; C5-C6-C7-C8 -138°; N4-C5-O15-C16 -172° | 0.63